Calculated conformers of FC(F)(F)[C@@H]1C[C@H]1C1CCC1 (gas phase, atoms numbered as in the SMILES, hydrogens last, ±0.1 kcal/mol):

conformer: shape | energy above the lowest (kcal/mol)
- 1: F1-C2-C5-C6 155°; C6-C7-C8-C9 -93° | 0.00
- 2: F1-C2-C5-C6 -86°; C6-C7-C8-C9 34° | 0.31
- 3: F1-C2-C5-C6 -86°; C6-C7-C8-C9 -96° | 0.75
- 4: F1-C2-C5-C6 34°; C6-C7-C8-C9 149° | 1.14
- 5: F1-C2-C5-C6 155°; C6-C7-C8-C9 21° | 1.24